**Computed conformers of FC(F)(F)OCOc1cnns1 (gas phase, atoms numbered as in the SMILES, hydrogens last, ±0.4 kJ/mol)**

conformer: shape, energy above the lowest (kJ/mol)
- 1: F1-C2-O5-C6 62°; C2-O5-C6-O7 -81°; O5-C6-O7-C8 -69°; C6-O7-C8-C9 11°, 0.00
- 2: F1-C2-O5-C6 -65°; C2-O5-C6-O7 162°; O5-C6-O7-C8 -75°; C6-O7-C8-C9 6°, 6.62
- 3: F1-C2-O5-C6 -56°; C2-O5-C6-O7 -165°; O5-C6-O7-C8 74°; C6-O7-C8-C9 164°, 7.22
- 4: F1-C2-O5-C6 -178°; C2-O5-C6-O7 90°; O5-C6-O7-C8 176°; C6-O7-C8-C9 1°, 9.82
- 5: F1-C2-O5-C6 64°; C2-O5-C6-O7 91°; O5-C6-O7-C8 176°; C6-O7-C8-C9 179°, 10.56